Calculated dissociation curves (isolated molecules, molecules kept rigid in the shapes that they have in contact, zero with the same shapes far apart, ±0.4 kJ/mol):

C=CCCC[SiH3] and c1ccncc1, C···C

| distance (Å) | energy (kJ/mol) |
| --- | --- |
| 3.29 | -8 |
| 3.49 | -14 |
| 3.69 | -15 |
| 3.89 | -15 |
| 4.09 | -13 |
| 4.39 | -10 |
| 4.69 | -8 |
| 5.19 | -5 |
| 5.69 | -3 |
| 6.69 | -1 |
| 7.69 | -1 |
| 9.69 | 0 |

N#CCN1CC1 and C#N, C···C

| distance (Å) | energy (kJ/mol) |
| --- | --- |
| 2.76 | -14 |
| 2.96 | -22 |
| 3.16 | -24 |
| 3.36 | -23 |
| 3.56 | -21 |
| 3.86 | -17 |
| 4.16 | -14 |
| 4.66 | -9 |
| 5.16 | -7 |
| 6.16 | -4 |
| 7.16 | -2 |
| 9.16 | -1 |